Conformers of CC(C)(C)CO/C=C/CF (computed, gas phase, atoms numbered as in the SMILES, hydrogens last, ±0.4 kJ/mol)

conformer: shape, energy above the lowest (kJ/mol)
1: C1-C2-C5-O6 62°; C2-C5-O6-C7 -180°; C5-O6-C7-C8 1°; C7-C8-C9-F10 112°, 0.00
2: C1-C2-C5-O6 180°; C2-C5-O6-C7 -180°; C5-O6-C7-C8 0°; C7-C8-C9-F10 0°, 7.50
3: C1-C2-C5-O6 61°; C2-C5-O6-C7 -180°; C5-O6-C7-C8 -179°; C7-C8-C9-F10 -112°, 8.87
4: C1-C2-C5-O6 176°; C2-C5-O6-C7 107°; C5-O6-C7-C8 -7°; C7-C8-C9-F10 -111°, 11.14